Geometry and vibrations (calculated, gas phase, Å, at the energy minimum)

**CSCNS(C)(=O)=O, C3H9NO2S2**

17
CSCNS(C)(=O)=O
C -1.7019 1.5750 -1.2828
S -2.5995 0.1870 -0.5664
C -1.2286 -0.9275 -0.2122
N -0.3149 -0.4458 0.8132
S 1.1483 0.1828 0.4331
C 2.2866 -1.0400 0.9914
O 1.3254 1.3433 1.2468
O 1.2627 0.2465 -0.9903
H -1.1402 1.2599 -2.1576
H -2.4529 2.3061 -1.5718
H -1.0285 2.0241 -0.5566
H -0.6537 -1.1169 -1.1150
H -1.6927 -1.8557 0.1165
H -0.7464 0.0666 1.5694
H 3.2826 -0.6685 0.7643
H 2.0934 -1.9652 0.4566
H 2.1604 -1.1717 2.0614

Harmonic vibrations (cm^-1): 35, 74, 99, 190, 197, 233, 250, 304, 325, 366, 434, 478, 532, 562, 710, 755, 771, 848, 931, 981, 988, 990, 1033, 1100, 1185, 1252, 1329, 1365, 1366, 1382, 1440, 1464, 1468, 1472, 1482, 1489, 3053, 3067, 3073, 3139, 3146, 3157, 3172, 3181, 3574
Zero-point energy: 83.5 kcal/mol
Entropy at 298.15 K (vibrations below 60 cm^-1 counted as 60): 412.4 J/(mol K)
Rotational constants (GHz): 3.010, 0.885, 0.817

**CS[C@@H]1CCC[C@@H]1CCCC1CCCC1, C14H26S**

41
CS[C@@H]1CCC[C@@H]1CCCC1CCCC1
C 3.0137 1.0139 2.4949
S 2.7689 0.0577 0.9898
C 1.6501 -1.2161 1.6482
C 2.3722 -2.2234 2.5425
C 3.0803 -3.1815 1.5661
C 2.3235 -3.0406 0.2266
C 1.1352 -2.1118 0.5118
C 0.5771 -1.4124 -0.7165
C -0.5829 -0.4758 -0.4116
C -1.1596 0.1662 -1.6660
C -2.3201 1.1073 -1.3904
C -2.9329 1.7385 -2.6385
C -3.8079 2.8548 -2.0736
C -2.9929 3.4204 -0.8923
C -1.9522 2.3320 -0.5402
H 2.0635 1.4010 2.8592
H 3.6618 1.8489 2.2403
H 3.4928 0.4225 3.2718
H 0.8400 -0.6986 2.1647
H 1.6175 -2.7634 3.1199
H 3.0537 -1.7594 3.2534
H 3.0626 -4.2034 1.9408
H 4.1238 -2.8993 1.4436
H 1.9937 -3.9981 -0.1745
H 2.9660 -2.5789 -0.5247
H 0.3316 -2.7083 0.9604
H 0.2514 -2.1750 -1.4308
H 1.3752 -0.8486 -1.2081
H -1.3724 -1.0281 0.1099
H -0.2397 0.3066 0.2697
H -1.4824 -0.6191 -2.3565
H -0.3682 0.7253 -2.1775
H -3.1108 0.5491 -0.8743
H -2.1323 2.1595 -3.2546
H -3.4842 1.0247 -3.2508
H -4.7436 2.4267 -1.7105
H -4.0635 3.6153 -2.8095
H -3.6356 3.6540 -0.0451
H -2.4952 4.3472 -1.1752
H -0.9479 2.6622 -0.8177
H -1.9302 2.1080 0.5253

Harmonic vibrations (cm^-1): 6, 27, 34, 48, 66, 82, 103, 130, 143, 165, 178, 192, 220, 233, 248, 318, 359, 427, 453, 497, 561, 610, 633, 646, 726, 744, 750, 770, 790, 828, 840, 859, 888, 909, 910, 930, 956, 959, 968, 975, 988, 992, 1008, 1044, 1046, 1055, 1061, 1069, 1093, 1123, 1130, 1136, 1156, 1184, 1214, 1217, 1221, 1239, 1244, 1254, 1274, 1284, 1289, 1295, 1301, 1310, 1324, 1328, 1334, 1336, 1341, 1346, 1353, 1355, 1362, 1374, 1388, 1407, 1416, 1475, 1485, 1487, 1490, 1490, 1490, 1496, 1497, 1501, 1506, 1517, 1524, 2993, 2996, 3002, 3008, 3017, 3021, 3032, 3032, 3040, 3042, 3045, 3049, 3053, 3059, 3061, 3070, 3075, 3086, 3091, 3093, 3099, 3101, 3114, 3120, 3125, 3143
Zero-point energy: 236.7 kcal/mol
Entropy at 298.15 K (vibrations below 60 cm^-1 counted as 60): 561.6 J/(mol K)
Rotational constants (GHz): 1.044, 0.210, 0.187